**Calculated bond lengths and angles (gas phase, atoms numbered as in the SMILES, hydrogens last)**

OB(O)C[C@@H](Cl)[C@H]1CO1

{"bond": "O1-B2", "length_angstrom": 1.361}
{"bond": "B2-O3", "length_angstrom": 1.359}
{"bond": "B2-C4", "length_angstrom": 1.584}
{"bond": "C4-C5", "length_angstrom": 1.519}
{"bond": "C5-Cl6", "length_angstrom": 1.810}
{"bond": "C5-C7", "length_angstrom": 1.496}
{"bond": "C7-C8", "length_angstrom": 1.462}
{"bond": "C8-O9", "length_angstrom": 1.431}
{"bond": "O9-C7", "length_angstrom": 1.420}

{"angle": "O1-B2-O3", "value_degrees": 118.3}
{"angle": "O1-B2-C4", "value_degrees": 116.6}
{"angle": "O3-B2-C4", "value_degrees": 125.0}
{"angle": "B2-C4-C5", "value_degrees": 117.5}
{"angle": "C4-C5-Cl6", "value_degrees": 110.6}
{"angle": "C4-C5-C7", "value_degrees": 112.2}
{"angle": "Cl6-C5-C7", "value_degrees": 107.6}
{"angle": "C5-C7-C8", "value_degrees": 119.8}
{"angle": "C5-C7-O9", "value_degrees": 116.5}
{"angle": "C8-C7-O9", "value_degrees": 59.5}
{"angle": "C7-C8-O9", "value_degrees": 58.8}
{"angle": "C8-O9-C7", "value_degrees": 61.7}

CNc1cc([Si](C)(C)COC(F)(F)F)nnc1CO

{"bond": "C1-N2", "length_angstrom": 1.445}
{"bond": "N2-C3", "length_angstrom": 1.364}
{"bond": "C3:C4", "length_angstrom": 1.388}
{"bond": "C4:C5", "length_angstrom": 1.397}
{"bond": "C5-Si6", "length_angstrom": 1.880}
{"bond": "Si6-C7", "length_angstrom": 1.863}
{"bond": "Si6-C8", "length_angstrom": 1.855}
{"bond": "Si6-C9", "length_angstrom": 1.887}
{"bond": "C9-O10", "length_angstrom": 1.451}
{"bond": "O10-C11", "length_angstrom": 1.335}
{"bond": "C11-F12", "length_angstrom": 1.338}
{"bond": "C11-F13", "length_angstrom": 1.323}
{"bond": "C11-F14", "length_angstrom": 1.340}
{"bond": "C5:N15", "length_angstrom": 1.342}
{"bond": "N15:N16", "length_angstrom": 1.337}
{"bond": "N16:C17", "length_angstrom": 1.323}
{"bond": "C17-C18", "length_angstrom": 1.501}
{"bond": "C18-O19", "length_angstrom": 1.429}
{"bond": "C17:C3", "length_angstrom": 1.418}

{"angle": "C1-N2-C3", "value_degrees": 120.5}
{"angle": "N2-C3-C4", "value_degrees": 124.3}
{"angle": "N2-C3-C17", "value_degrees": 120.1}
{"angle": "C4-C3-C17", "value_degrees": 115.6}
{"angle": "C3-C4-C5", "value_degrees": 118.3}
{"angle": "C4-C5-Si6", "value_degrees": 124.7}
{"angle": "C4-C5-N15", "value_degrees": 122.9}
{"angle": "Si6-C5-N15", "value_degrees": 112.4}
{"angle": "C5-Si6-C7", "value_degrees": 110.2}
{"angle": "C5-Si6-C8", "value_degrees": 110.4}
{"angle": "C5-Si6-C9", "value_degrees": 104.9}
{"angle": "C7-Si6-C8", "value_degrees": 112.4}
{"angle": "C7-Si6-C9", "value_degrees": 109.5}
{"angle": "C8-Si6-C9", "value_degrees": 109.1}

CCOc1ccc(SCc2ccccc2C)c2c1CC[C@@]2(N)SC

{"bond": "C1-C2", "length_angstrom": 1.514}
{"bond": "C2-O3", "length_angstrom": 1.424}
{"bond": "O3-C4", "length_angstrom": 1.359}
{"bond": "C4:C5", "length_angstrom": 1.395}
{"bond": "C5:C6", "length_angstrom": 1.392}
{"bond": "C6:C7", "length_angstrom": 1.395}
{"bond": "C7-S8", "length_angstrom": 1.772}
{"bond": "S8-C9", "length_angstrom": 1.831}
{"bond": "C9-C10", "length_angstrom": 1.497}
{"bond": "C10:C11", "length_angstrom": 1.394}
{"bond": "C11:C12", "length_angstrom": 1.390}
{"bond": "C12:C13", "length_angstrom": 1.388}
{"bond": "C13:C14", "length_angstrom": 1.391}
{"bond": "C14:C15", "length_angstrom": 1.392}
{"bond": "C15-C16", "length_angstrom": 1.501}
{"bond": "C7:C17", "length_angstrom": 1.398}
{"bond": "C17:C18", "length_angstrom": 1.391}
{"bond": "C18-C19", "length_angstrom": 1.501}
{"bond": "C19-C20", "length_angstrom": 1.530}
{"bond": "C20-C21", "length_angstrom": 1.538}
{"bond": "C21-N22", "length_angstrom": 1.450}
{"bond": "C21-S23", "length_angstrom": 1.830}
{"bond": "S23-C24", "length_angstrom": 1.804}
{"bond": "C18:C4", "length_angstrom": 1.392}
{"bond": "C15:C10", "length_angstrom": 1.403}
{"bond": "C21-C17", "length_angstrom": 1.526}

{"angle": "C1-C2-O3", "value_degrees": 112.1}
{"angle": "C2-O3-C4", "value_degrees": 118.4}
{"angle": "O3-C4-C5", "value_degrees": 125.4}
{"angle": "O3-C4-C18", "value_degrees": 115.9}
{"angle": "C5-C4-C18", "value_degrees": 118.6}
{"angle": "C4-C5-C6", "value_degrees": 119.8}
{"angle": "C5-C6-C7", "value_degrees": 122.1}
{"angle": "C6-C7-S8", "value_degrees": 119.2}
{"angle": "C6-C7-C17", "value_degrees": 117.6}
{"angle": "S8-C7-C17", "value_degrees": 123.2}
{"angle": "C7-S8-C9", "value_degrees": 100.1}
{"angle": "S8-C9-C10", "value_degrees": 114.4}
{"angle": "C9-C10-C11", "value_degrees": 119.2}
{"angle": "C9-C10-C15", "value_degrees": 121.2}

COC(CS)(OC)[Si](C)(C)C

{"bond": "C1-O2", "length_angstrom": 1.422}
{"bond": "O2-C3", "length_angstrom": 1.423}
{"bond": "C3-C4", "length_angstrom": 1.526}
{"bond": "C4-S5", "length_angstrom": 1.810}
{"bond": "C3-O6", "length_angstrom": 1.419}
{"bond": "O6-C7", "length_angstrom": 1.415}
{"bond": "C3-Si8", "length_angstrom": 1.942}
{"bond": "Si8-C9", "length_angstrom": 1.868}
{"bond": "Si8-C10", "length_angstrom": 1.868}
{"bond": "Si8-C11", "length_angstrom": 1.868}

{"angle": "C1-O2-C3", "value_degrees": 116.3}
{"angle": "O2-C3-C4", "value_degrees": 109.9}
{"angle": "O2-C3-O6", "value_degrees": 110.8}
{"angle": "O2-C3-Si8", "value_degrees": 102.6}
{"angle": "C4-C3-O6", "value_degrees": 103.9}
{"angle": "C4-C3-Si8", "value_degrees": 113.5}
{"angle": "O6-C3-Si8", "value_degrees": 116.2}
{"angle": "C3-C4-S5", "value_degrees": 114.3}
{"angle": "C3-O6-C7", "value_degrees": 114.9}
{"angle": "C3-Si8-C9", "value_degrees": 107.0}
{"angle": "C3-Si8-C10", "value_degrees": 108.8}
{"angle": "C3-Si8-C11", "value_degrees": 112.6}
{"angle": "C9-Si8-C10", "value_degrees": 108.4}
{"angle": "C9-Si8-C11", "value_degrees": 110.4}